Relaxed molecules: computed positions (Å); atoms in the order of the SMILES, hydrogens last

CC[SiH2]CF:

Angles: C1–C2–Si3 113°, C2–Si3–C4 110°, Si3–C4–F5 109°

14
CC[SiH2]CF
C 0.346 1.273 1.218
C 0.604 1.037 -0.273
Si 0.525 -0.761 -0.760
C -1.186 -1.458 -0.368
F -2.163 -0.668 -0.994
H -0.653 0.945 1.502
H 0.429 2.329 1.473
H 1.061 0.728 1.834
H -0.127 1.583 -0.873
H 1.584 1.430 -0.555
H 0.794 -0.940 -2.202
H 1.497 -1.563 0.018
H -1.398 -1.451 0.704
H -1.311 -2.481 -0.723

CCC[C@H](N=O)c1ccncc1:

Angles: C1–C2–C3 111°, C2–C3–C4 113°, C3–C4–N5 106°, C3–C4–C7 113°, N5–C4–C7 108°, C4–N5–O6 113°, C4–C7–C8 121°, C4–C7–C12 121°, C8–C7–C12 118°, C7–C8–C9 119°, C8–C9–N10 124°, C9–N10–C11 117°, N10–C11–C12 124°, C7–C12–C11 119°

C4 [C@H]: H20, N5, C7 anticlockwise seen from C3

24
CCC[C@H](N=O)c1ccncc1
C -1.190 2.649 -1.484
C -0.233 1.731 -0.737
C -0.006 0.429 -1.492
C 0.966 -0.510 -0.776
N 1.080 -1.725 -1.649
O 2.137 -1.797 -2.222
C 0.474 -0.953 0.571
C -0.694 -1.700 0.708
C -1.106 -2.072 1.980
N -0.451 -1.755 3.099
C 0.670 -1.045 2.957
C 1.171 -0.630 1.729
H -1.350 3.579 -0.942
H -0.802 2.897 -2.471
H -2.160 2.168 -1.617
H 0.725 2.234 -0.587
H -0.630 1.512 0.256
H -0.957 -0.090 -1.634
H 0.393 0.642 -2.487
H 1.956 -0.056 -0.701
H -1.269 -1.997 -0.158
H -2.010 -2.653 2.108
H 1.195 -0.798 3.871
H 2.090 -0.061 1.679

ClC[C@H]1C[C@H]1/C=C/c1ccco1:

Angles: Cl1–C2–C3 111°, C2–C3–C4 118°, C2–C3–C5 120°, C4–C3–C5 60°, C3–C4–C5 60°, C3–C5–C4 60°, C3–C5–C6 121°, C4–C5–C6 122°, C5–C6–C7 125°, C6–C7–C8 125°, C7–C8–C9 132°, C7–C8–O12 118°, C9–C8–O12 110°, C8–C9–C10 107°, C9–C10–C11 106°, C10–C11–O12 111°, C8–O12–C11 107°

C6=C7 E: C5 and C8 on opposite sides

23
ClC[C@H]1C[C@H]1/C=C/c1ccco1
Cl 3.166 1.548 0.455
C 2.095 1.621 -0.984
C 0.965 2.569 -0.762
C -0.322 2.328 -1.506
C -0.271 2.105 -0.023
C -0.328 0.753 0.573
C -0.812 -0.335 -0.042
C -0.839 -1.658 0.536
C -1.293 -2.850 0.054
C -1.050 -3.820 1.074
C -0.469 -3.146 2.097
O -0.332 -1.830 1.789
H 2.723 1.928 -1.816
H 1.738 0.608 -1.150
H 1.258 3.596 -0.601
H -0.863 3.183 -1.879
H -0.359 1.456 -2.144
H -0.727 2.878 0.584
H 0.064 0.653 1.578
H -1.223 -0.263 -1.041
H -1.743 -3.009 -0.910
H -1.273 -4.872 1.051
H -0.107 -3.442 3.064

C=CCC(=O)CC(=O)OC:

Angles: C1–C2–C3 124°, C2–C3–C4 109°, C3–C4–O5 122°, C3–C4–C6 117°, O5–C4–C6 121°, C4–C6–C7 112°, C6–C7–O8 125°, C6–C7–O9 111°, O8–C7–O9 124°, C7–O9–C10 115°

20
C=CCC(=O)CC(=O)OC
C -2.216 0.022 0.285
C -1.652 -0.605 -0.745
C -0.806 0.079 -1.784
C 0.587 -0.522 -1.769
O 0.843 -1.544 -2.359
C 1.659 0.210 -0.971
C 1.163 0.625 0.390
O 0.691 1.702 0.657
O 1.287 -0.377 1.268
C 0.763 -0.094 2.571
H -2.085 1.085 0.437
H -2.823 -0.518 0.998
H -1.780 -1.673 -0.871
H -0.770 1.150 -1.590
H -1.219 -0.102 -2.777
H 2.521 -0.445 -0.888
H 1.920 1.117 -1.514
H 1.281 0.755 3.008
H -0.299 0.127 2.502
H 0.933 -0.991 3.152

N#CC/C=C/[C@H](C=O)C1CCC1:

Angles: N1–C2–C3 179°, C2–C3–C4 112°, C3–C4–C5 123°, C4–C5–C6 124°, C5–C6–C7 108°, C5–C6–C9 112°, C7–C6–C9 112°, C6–C7–O8 124°, C6–C9–C10 119°, C6–C9–C12 118°, C10–C9–C12 88°, C9–C10–C11 88°, C10–C11–C12 88°, C9–C12–C11 88°

C6 [C@H]: H17, C7, C9 anticlockwise seen from C5
C4=C5 E: C3 and C6 on opposite sides

25
N#CC/C=C/[C@H](C=O)C1CCC1
N -1.297 -2.437 4.084
C -1.836 -1.790 3.291
C -2.499 -0.955 2.286
C -1.526 -0.026 1.611
C -1.296 -0.041 0.299
C -0.327 0.867 -0.403
C -1.119 1.782 -1.317
O -1.080 1.740 -2.521
C 0.730 0.085 -1.155
C 1.927 0.850 -1.761
C 2.830 -0.329 -1.339
C 1.736 -0.750 -0.333
H -2.977 -1.603 1.553
H -3.285 -0.389 2.789
H -0.996 0.670 2.251
H -1.819 -0.756 -0.329
H 0.148 1.507 0.349
H -1.778 2.503 -0.799
H 0.257 -0.528 -1.923
H 1.873 1.115 -2.813
H 2.149 1.746 -1.178
H 2.929 -1.057 -2.143
H 3.818 -0.098 -0.946
H 1.535 -1.811 -0.200
H 1.904 -0.297 0.646

C=CC/C=C(\O)Cc1ccc(Cl)cc1:

Angles: C1–C2–C3 125°, C2–C3–C4 113°, C3–C4–C5 124°, C4–C5–O6 124°, C4–C5–C7 126°, O6–C5–C7 110°, C5–C7–C8 115°, C7–C8–C9 121°, C7–C8–C14 121°, C9–C8–C14 119°, C8–C9–C10 121°, C9–C10–C11 119°, C10–C11–Cl12 119°, C10–C11–C13 121°, Cl12–C11–C13 119°, C11–C13–C14 119°, C8–C14–C13 121°

C4=C5 Z: C3 and O6 on the same side

27
C=CC/C=C(\O)Cc1ccc(Cl)cc1
C -0.094 -1.011 4.419
C -0.547 -1.222 3.182
C 0.313 -1.622 2.018
C 0.225 -0.659 0.859
C 0.481 0.650 0.959
O 0.838 1.274 2.119
C 0.441 1.643 -0.167
C 0.094 1.056 -1.503
C -1.232 0.993 -1.928
C -1.570 0.426 -3.151
C -0.563 -0.085 -3.957
Cl -0.971 -0.789 -5.487
C 0.767 -0.036 -3.560
C 1.084 0.536 -2.334
H 0.953 -1.146 4.662
H -0.756 -0.714 5.219
H -1.600 -1.076 2.969
H 1.348 -1.723 2.360
H 0.002 -2.608 1.672
H -0.052 -1.041 -0.113
H 0.656 0.688 2.864
H -0.277 2.421 0.103
H 1.417 2.132 -0.209
H -2.014 1.391 -1.294
H -2.598 0.381 -3.479
H 1.535 -0.437 -4.204
H 2.118 0.575 -2.018

O=[N+]([O-])CC[C@H](Cl)Br:

Angles: O1–N2–O3 126°, O1–N2–C4 117°, O3–N2–C4 117°, N2–C4–C5 109°, C4–C5–C6 113°, C5–C6–Cl7 111°, C5–C6–Br8 109°, Cl7–C6–Br8 110°

C6 [C@H]: H13, Cl7, Br8 anticlockwise seen from C5

13
O=[N+]([O-])CC[C@H](Cl)Br
O -0.090 0.772 2.500
N -0.514 -0.036 1.689
O -1.691 -0.320 1.518
C 0.483 -0.685 0.786
C 0.718 0.213 -0.420
C -0.495 0.346 -1.319
Cl -0.932 -1.213 -2.035
Br -0.122 1.645 -2.707
H 0.070 -1.647 0.504
H 1.393 -0.792 1.365
H 1.541 -0.201 -1.001
H 1.014 1.206 -0.080
H -1.373 0.711 -0.799

O=C(CF)C[C@H](O)C1CC1:

Angles: O1–C2–C3 118°, O1–C2–C5 124°, C3–C2–C5 118°, C2–C3–F4 112°, C2–C5–C6 113°, C5–C6–O7 111°, C5–C6–C8 111°, O7–C6–C8 108°, C6–C8–C9 119°, C6–C8–C10 119°, C9–C8–C10 60°, C8–C9–C10 60°, C8–C10–C9 60°

C6 [C@H]: H15, O7, C8 anticlockwise seen from C5

21
O=C(CF)C[C@H](O)C1CC1
O 1.343 -1.386 1.868
C 0.357 -0.686 1.971
C -0.353 -0.653 3.310
F -1.488 0.129 3.271
C -0.189 0.154 0.854
C 0.586 -0.015 -0.445
O 1.940 0.374 -0.280
C -0.009 0.817 -1.538
C 0.194 0.395 -2.960
C -1.161 0.257 -2.321
H 0.328 -0.246 4.057
H -0.629 -1.668 3.589
H -0.171 1.199 1.175
H -1.244 -0.097 0.717
H 0.537 -1.069 -0.747
H 2.321 -0.239 0.355
H -0.016 1.882 -1.341
H 0.328 1.165 -3.704
H 0.765 -0.506 -3.126
H -1.495 -0.741 -2.072
H -1.943 0.932 -2.631